Relaxed molecules: computed positions (nm); atoms in the order of the SMILES, hydrogens last

C/C(O)=C/C(C)C

19
C/C(O)=C/C(C)C
C 0.1389 -0.0936 -0.2361
C 0.1026 -0.0112 -0.1176
O 0.1886 0.0946 -0.1043
C 0.0002 -0.0365 -0.0354
C -0.0411 0.0429 0.0849
C -0.0329 -0.0426 0.2113
C -0.1825 0.0980 0.0669
H 0.1366 -0.0326 -0.3263
H 0.2401 -0.1325 -0.2254
H 0.0699 -0.1767 -0.2478
H 0.1634 0.1456 -0.0270
H -0.0599 -0.1237 -0.0580
H 0.0260 0.1285 0.0987
H -0.0984 -0.1293 0.2021
H 0.0685 -0.0789 0.2278
H -0.0643 0.0141 0.2990
H -0.2530 0.0161 0.0527
H -0.2139 0.1545 0.1548
H -0.1885 0.1631 -0.0202

Double bond: C2=C4

Angles: C1–C2–O3 111°, C1–C2–C4 125°, O3–C2–C4 125°, C2–C4–C5 127°, C4–C5–C6 111°, C4–C5–C7 111°, C6–C5–C7 110°

C2=C4 Z: O3 and C5 on the same side

N#C/C=C\c1ccncc1

16
N#C/C=C\c1ccncc1
N -0.2130 0.2451 0.1722
C -0.1509 0.1510 0.1989
C -0.0762 0.0355 0.2368
C -0.0033 -0.0417 0.1544
C 0.0195 -0.0304 0.0104
C 0.1021 -0.1256 -0.0498
C 0.1267 -0.1188 -0.1863
N 0.0751 -0.0249 -0.2659
C -0.0040 0.0659 -0.2080
C -0.0348 0.0681 -0.0726
H -0.0810 0.0107 0.3419
H 0.0470 -0.1255 0.2012
H 0.1470 -0.2043 0.0092
H 0.1906 -0.1920 -0.2339
H -0.0452 0.1415 -0.2736
H -0.0997 0.1454 -0.0348

Double bond: C3=C4
Triple bond: N1#C2
Aromatic bonds: C5:C6, C5:C10, C6:C7, C7:N8, N8:C9, C9:C10

Angles: N1–C2–C3 178°, C2–C3–C4 126°, C3–C4–C5 130°, C4–C5–C6 118°, C4–C5–C10 125°, C6–C5–C10 117°, C5–C6–C7 120°, C6–C7–N8 124°, C7–N8–C9 117°, N8–C9–C10 124°, C5–C10–C9 119°

C3=C4 Z: C2 and C5 on the same side